## Computed electron affinities of radicals (isolated molecules, 298.15 K, from a machine-learned potential, ±0.02 eV)

radical: anion | electron affinity (eV)
- CC(=O)[C]1CCN(C)CC1: CC(=O)[C-]1CCN(C)CC1 | 1.571
- [O]Nc1cc(CN2CCC3SCCCC32)no1: [O-]Nc1cc(CN2CCC3SCCCC32)no1 | 1.700
- COCOC(=O)N[CH]C#N: COCOC(=O)N[CH-]C#N | 1.736
- [CH2]C(=O)C1CCN(C)CC1: [CH2-]C(=O)C1CCN(C)CC1 | 1.966
- O[N]c1cc(CN2CCC3SCCCC32)no1: O[N-]c1cc(CN2CCC3SCCCC32)no1 | 1.982
- C#Cc1ccnc(C([CH2])=O)c1: C#Cc1ccnc(C([CH2-])=O)c1 | 2.147
- NC(=O)[CH]OC(=S)CBr: NC(=O)[CH-]OC(=S)CBr | 2.311
- [C]#Cc1cccc(OCC(C)C)c1: [C-]#Cc1cccc(OCC(C)C)c1 | 3.174
- [NH]C(=O)COC(=S)CBr: [NH-]C(=O)COC(=S)CBr | 3.396
- COCOC(=O)[N]CC#N: COCOC(=O)[N-]CC#N | 3.555
- [C]#Cc1ccnc(C(C)=O)c1: [C-]#Cc1ccnc(C(C)=O)c1 | 3.775